Calculated positions (Å), displacements from the relaxed shape (Å), forces (kcal/mol/Å, ±0.2) and work on the way back, half of force times distance (kcal/mol), distorted molecules. Atoms in the order of the SMILES, hydrogens last

## C=C(/C=C\c1cccs1)SC

{"atoms": ["C", "C", "C", "C", "C", "C", "C", "C", "S", "S", "C", "H", "H", "H", "H", "H", "H", "H", "H", "H", "H"],
 "positions": [[-0.621, 0.01, -2.014], [-0.772, -0.871, -1.166], [0.344, -1.729, -0.55], [1.297, -1.274, 0.278], [1.462, 0.03, 0.897], [2.456, 0.312, 1.806], [2.391, 1.627, 2.33], [1.341, 2.329, 1.811], [0.44, 1.407, 0.685], [-2.317, -1.467, -0.414], [-3.491, -0.47, -1.334], [0.376, 0.235, -2.369], [-1.442, 0.581, -2.418], [0.377, -2.774, -0.832], [2.062, -1.981, 0.579], [3.199, -0.419, 2.089], [3.084, 2.03, 3.051], [1.055, 3.345, 2.022], [-3.349, 0.588, -1.128], [-3.404, -0.66, -2.402], [-4.479, -0.773, -0.993]],
 "displacements": [[0.0, 0.0, 0.0], [0.014, 0.076, -0.074], [0.0, 0.0, 0.0], [0.0, 0.0, 0.0], [0.0, 0.0, 0.0], [0.0, 0.0, 0.0], [0.0, 0.0, 0.0], [0.0, 0.0, 0.0], [0.0, 0.0, 0.0], [0.0, 0.0, 0.0], [0.0, 0.0, 0.0], [0.0, 0.0, 0.0], [0.0, 0.0, 0.0], [0.0, 0.0, 0.0], [0.0, 0.0, 0.0], [0.0, 0.0, 0.0], [0.0, 0.0, 0.0], [0.0, 0.0, 0.0], [0.0, 0.0, 0.0], [0.0, 0.0, 0.0], [0.0, 0.0, 0.0]],
 "forces": [[20.7, 118.8, -114.7], [-16.1, -163.6, 152.5], [-11.7, 24.0, -17.9], [-1.6, -0.1, 0.3], [1.1, 0.1, -0.6], [0.2, -0.4, 0.1], [-0.2, 0.0, -0.4], [0.0, 0.4, -0.1], [0.3, -0.2, 0.6], [17.2, 14.8, -15.8], [-4.3, -2.1, 1.8], [-0.5, 2.9, -2.6], [0.6, 2.5, -2.5], [-3.0, 1.7, -1.8], [-1.0, -0.7, 1.8], [-0.2, 0.2, 0.0], [0.0, 0.1, 0.1], [-0.2, 0.1, 0.0], [-0.2, 0.5, 0.2], [-0.4, -0.1, 0.2], [-0.7, 1.1, -1.0]],
 "work": [[0.0], [12.0], [0.0], [0.0], [0.0], [0.0], [0.0], [0.0], [0.0], [0.0], [0.0], [0.0], [0.0], [0.0], [0.0], [0.0], [0.0], [0.0], [0.0], [0.0], [0.0]]}

Sum of the work: 12.0 kcal/mol. Energy above the relaxed shape: 11.1 kcal/mol

## CC(C)(C)C[C@@H]([SiH3])CC=O

{"atoms": ["C", "C", "C", "C", "C", "C", "Si", "C", "C", "O", "H", "H", "H", "H", "H", "H", "H", "H", "H", "H", "H", "H", "H", "H", "H", "H", "H", "H"],
 "positions": [[1.657, -0.491, -1.498], [0.918, 0.74, -0.892], [-0.318, 1.025, -1.797], [1.814, 1.933, -0.971], [0.574, 0.442, 0.544], [-0.462, -0.662, 0.792], [0.069, -1.671, 2.326], [-1.896, -0.156, 0.952], [-2.994, -1.167, 0.754], [-2.765, -2.285, 0.345], [2.59, -0.702, -0.937], [1.048, -1.403, -1.43], [1.95, -0.331, -2.525], [-0.864, 1.786, -1.422], [-0.058, 1.189, -2.829], [-1.007, 0.136, -1.758], [2.136, 2.158, -2.032], [2.722, 1.776, -0.386], [1.291, 2.838, -0.631], [0.148, 1.432, 0.975], [1.478, 0.268, 1.027], [-0.472, -1.394, -0.054], [1.309, -2.277, 2.058], [0.222, -0.68, 3.423], [-0.957, -2.671, 2.71], [-2.128, 0.671, 0.222], [-2.076, 0.304, 1.973], [-3.995, -0.848, 0.916]],
 "displacements": [[-0.012, 0.002, -0.01], [0.01, 0.031, 0.04], [0.013, 0.061, -0.011], [-0.002, -0.003, 0.02], [0.033, -0.023, 0.001], [0.012, 0.003, -0.021], [0.007, -0.038, -0.003], [0.004, -0.021, -0.012], [-0.02, -0.003, 0.006], [0.01, 0.006, -0.019], [0.021, -0.016, -0.034], [-0.012, -0.005, 0.05], [-0.019, -0.024, -0.005], [0.018, -0.051, 0.01], [-0.018, 0.037, -0.008], [-0.004, 0.031, 0.027], [0.003, 0.025, -0.016], [0.012, -0.012, -0.002], [-0.007, 0.015, -0.01], [-0.005, 0.038, 0.004], [-0.005, -0.004, -0.042], [0.0, -0.023, -0.033], [-0.053, 0.004, -0.007], [-0.013, -0.003, -0.024], [-0.027, -0.022, -0.025], [-0.021, 0.006, -0.022], [-0.007, -0.019, 0.028], [0.01, -0.032, -0.026]],
 "forces": [[5.2, -1.7, 23.2], [-6.1, -25.4, -52.1], [21.0, -90.6, 6.3], [17.4, 25.1, -22.5], [-66.0, 51.3, -1.8], [-3.2, -28.3, -1.6], [-36.6, 24.2, -2.9], [-12.1, 31.4, 13.8], [44.4, -17.1, -17.4], [-6.8, -0.5, 3.3], [-9.5, 4.1, -3.7], [2.4, 6.9, -4.1], [-2.3, 2.7, -8.0], [-38.3, 65.7, 24.4], [6.0, 3.5, -6.4], [15.2, 15.0, -5.7], [-7.7, -9.5, 23.9], [-0.1, 4.3, 1.8], [5.2, -4.7, 3.3], [15.8, -33.7, -7.8], [38.2, -9.2, 25.8], [1.3, 12.8, 12.8], [30.0, -15.9, -4.9], [0.6, -3.3, 0.2], [3.3, 1.8, -0.1], [4.4, -13.4, 14.2], [5.9, -6.5, -21.9], [-27.7, 11.0, 7.9]],
 "work": [[0.1], [1.5], [2.7], [0.3], [1.7], [0.0], [0.6], [0.4], [0.5], [0.1], [0.1], [0.1], [0.0], [1.9], [0.0], [-0.1], [0.3], [0.0], [0.1], [0.7], [0.6], [0.4], [0.8], [0.0], [0.1], [0.2], [0.3], [0.4]]}

Sum of the work: 13.7 kcal/mol. Energy above the relaxed shape: 13.5 kcal/mol